**Tautomeric equilibria (computed, gas phase, 298.15 K, from a machine-learned potential, ±2 kJ/mol)**

tautomer A	tautomer B	ΔH (A to B) (kJ/mol)	ΔG (A to B) (kJ/mol)
CCCNC(O)=CP(=O)(O)O	CCCNC(=O)CP(=O)(O)O	-59.6	-58.3
CCCN=C(O)CP(=O)(O)O	CCCNC(=O)CP(=O)(O)O	-62.9	-62.7
C#CC1C=C(O)N([N+](=O)[O-])C1	C#CC1CC(=O)N([N+](=O)[O-])C1	-63.7	-65.8
CC(C)=C1C=NC(C(C)C)=CN1	CC(C)c1cnc(C(C)C)cn1	-94.0	-88.2
O=C(C=C(O)O)Cc1cccs1	O=C(O)CC(=O)Cc1cccs1	-20.5	-24.6
O=C(O)CC(O)=Cc1cccs1	O=C(O)CC(=O)Cc1cccs1	-21.4	-23.8
OC(O)=CC(O)=Cc1cccs1	O=C(O)CC(=O)Cc1cccs1	-91.5	-94.1
O=C(O)C=C(O)Cc1cccs1	O=C(O)CC(=O)Cc1cccs1	8.6	4.9
C=C(O)CC(=O)C1=CC=CC(=S)C1	CC(=O)CC(=O)c1cccc(S)c1	-146.2	-149.5
CC(=O)CC(=O)C1=CC=CC(=S)C1	CC(=O)CC(=O)c1cccc(S)c1	-98.8	-98.7
CC(O)=CC(=O)C1=CC=CC(=S)C1	CC(=O)CC(=O)c1cccc(S)c1	-86.5	-89.7
CC(=O)C=C(O)c1cccc(S)c1	CC(=O)CC(=O)c1cccc(S)c1	11.8	10.8